**Conformers, computed (gas phase, atoms numbered as in the SMILES, hydrogens last, machine-learned potential, ±0.4 kJ/mol)**

NS(=O)(=O)[C@@H]1CCN[C@H]1S(=O)(=O)Nc1cnccn1:

conformer: shape | ΔE (kJ/mol)
1: H20-N1-S2-O3 142°; N1-S2-C5-C6 -165°; N8-C9-S10-O11 -46°; C9-S10-N13-C14 63°; S10-N13-C14-C15 58°; hydrogen bond N1-H···N19 2.12 Å | 0.0
2: H20-N1-S2-O3 54°; N1-S2-C5-C6 176°; N8-C9-S10-O11 30°; C9-S10-N13-C14 -62°; S10-N13-C14-C15 180°; hydrogen bond N1-H···N19 2.14 Å | 4.9
3: H20-N1-S2-O3 55°; N1-S2-C5-C6 175°; N8-C9-S10-O11 31°; C9-S10-N13-C14 -65°; S10-N13-C14-C15 -176°; hydrogen bond N1-H···N19 2.14 Å | 5.0
4: H20-N1-S2-O3 -144°; N1-S2-C5-C6 -179°; N8-C9-S10-O11 -168°; C9-S10-N13-C14 102°; S10-N13-C14-C15 -30° | 6.3
5: H20-N1-S2-O3 -119°; N1-S2-C5-C6 56°; N8-C9-S10-O11 57°; C9-S10-N13-C14 67°; S10-N13-C14-C15 43° | 13.7

CC[C@@]1(N(C)C)CNC[C@@H](S)[C@@H]1S(N)(=O)=O:

1: C1-C2-C3-N4 -62°; C2-C3-N4-C5 95°; C9-C10-S11-H34 39°; C10-C12-S13-N14 157°; C12-S13-N14-H36 91°; C2 on C3 axial; N4 on C3 equatorial; S11 on C10 axial; S13 on C12 axial | 0.0
2: C1-C2-C3-N4 78°; C2-C3-N4-C5 74°; C9-C10-S11-H34 -78°; C10-C12-S13-N14 -93°; C12-S13-N14-H36 152°; C2 on C3 axial; N4 on C3 equatorial; S11 on C10 axial; S13 on C12 axial | 1.2
3: C1-C2-C3-N4 -90°; C2-C3-N4-C5 -70°; C9-C10-S11-H34 27°; C10-C12-S13-N14 90°; C12-S13-N14-H36 -60°; C2 on C3 equatorial; N4 on C3 axial; S11 on C10 equatorial; S13 on C12 equatorial | 3.4
4: C1-C2-C3-N4 -59°; C2-C3-N4-C5 94°; C9-C10-S11-H34 -148°; C10-C12-S13-N14 41°; C12-S13-N14-H36 123°; C2 on C3 axial; N4 on C3 equatorial; S11 on C10 axial; S13 on C12 axial | 6.7
5: C1-C2-C3-N4 172°; C2-C3-N4-C5 -74°; C9-C10-S11-H34 -166°; C10-C12-S13-N14 -146°; C12-S13-N14-H36 -117°; C2 on C3 equatorial; N4 on C3 axial; S11 on C10 equatorial; S13 on C12 equatorial | 10.3

CC[C@@]1(N(C)C)CNC[C@@H](S)[C@H]1S(N)(=O)=O:

1: C1-C2-C3-N4 -93°; C2-C3-N4-C5 170°; C9-C10-S11-H34 -164°; C10-C12-S13-N14 -149°; C12-S13-N14-H36 -74°; C2 on C3 axial; N4 on C3 equatorial; S11 on C10 axial; S13 on C12 equatorial | 0.0
2: C1-C2-C3-N4 -60°; C2-C3-N4-C5 -42°; C9-C10-S11-H34 70°; C10-C12-S13-N14 -155°; C12-S13-N14-H36 -117°; C2 on C3 equatorial; N4 on C3 axial; S11 on C10 equatorial; S13 on C12 axial | 0.0
3: C1-C2-C3-N4 -153°; C2-C3-N4-C5 -45°; C9-C10-S11-H34 -71°; C10-C12-S13-N14 -52°; C12-S13-N14-H36 -65°; C2 on C3 equatorial; N4 on C3 axial; S11 on C10 equatorial; S13 on C12 axial | 3.0
4: C1-C2-C3-N4 -148°; C2-C3-N4-C5 73°; C9-C10-S11-H34 -65°; C10-C12-S13-N14 -58°; C12-S13-N14-H36 -123°; C2 on C3 equatorial; N4 on C3 axial; S11 on C10 equatorial; S13 on C12 axial | 3.1
5: C1-C2-C3-N4 -60°; C2-C3-N4-C5 -42°; C9-C10-S11-H34 -90°; C10-C12-S13-N14 -155°; C12-S13-N14-H36 117°; C2 on C3 equatorial; N4 on C3 axial; S11 on C10 equatorial; S13 on C12 axial | 3.8

CC[C@@]1(N(C)C)CNC[C@H](S)[C@H]1S(N)(=O)=O:

1: C1-C2-C3-N4 -57°; C2-C3-N4-C5 -46°; C9-C10-S11-H34 -84°; C10-C12-S13-N14 -47°; C12-S13-N14-H36 -119°; C2 on C3 equatorial; N4 on C3 axial; S11 on C10 axial; S13 on C12 axial | 0.0
2: C1-C2-C3-N4 -67°; C2-C3-N4-C5 -23°; C9-C10-S11-H34 -58°; C10-C12-S13-N14 -87°; C12-S13-N14-H36 88°; C2 on C3 axial; N4 on C3 equatorial; S11 on C10 equatorial; S13 on C12 equatorial | 2.0
3: C1-C2-C3-N4 -96°; C2-C3-N4-C5 53°; C9-C10-S11-H34 168°; C10-C12-S13-N14 137°; C12-S13-N14-H36 -88°; C2 on C3 axial; N4 on C3 equatorial; S11 on C10 equatorial; S13 on C12 equatorial; hydrogen bond N14-H···N4 2.04 Å | 5.0
4: C1-C2-C3-N4 59°; C2-C3-N4-C5 -66°; C9-C10-S11-H34 -71°; C10-C12-S13-N14 -52°; C12-S13-N14-H36 -118°; C2 on C3 equatorial; N4 on C3 axial; S11 on C10 axial; S13 on C12 axial | 5.3
5: C1-C2-C3-N4 73°; C2-C3-N4-C5 -50°; C9-C10-S11-H34 -56°; C10-C12-S13-N14 -63°; C12-S13-N14-H36 -108° | 17.0

CSc1ccnc(Br)c1:

1: C1-S2-C3-C4 -179° | 0.0
2: C1-S2-C3-C4 0° | 1.8

15
CSc1ccnc(Br)c1 conformer 1, 0.0 kJ/mol
C 0.567 -2.225 -1.436
S -0.088 -0.643 -1.978
C -0.175 0.264 -0.488
C -0.674 1.572 -0.557
C -0.752 2.316 0.602
N -0.377 1.865 1.811
C 0.084 0.636 1.846
Br 0.622 -0.019 3.543
C 0.216 -0.221 0.755
H 0.633 -2.833 -2.334
H -0.103 -2.707 -0.729
H 1.560 -2.114 -1.007
H -0.991 1.993 -1.500
H -1.132 3.328 0.577
H 0.610 -1.213 0.896

15
CSc1ccnc(Br)c1 conformer 2, 1.8 kJ/mol
C -0.248 -0.735 -2.635
S -0.769 -1.544 -1.118
C -0.235 -0.425 0.114
C 0.421 0.781 -0.131
C 0.782 1.570 0.951
N 0.545 1.252 2.227
C -0.075 0.103 2.430
Br -0.411 -0.363 4.235
C -0.490 -0.775 1.441
H -0.561 -1.399 -3.437
H -0.740 0.226 -2.759
H 0.832 -0.620 -2.670
H 0.650 1.114 -1.131
H 1.291 2.511 0.789
H -0.992 -1.696 1.696

CC(=O)CCC(=O)OC(=O)CP(C)C:

1: C1-C2-C4-C5 169°; C2-C4-C5-C6 -65°; C4-C5-C6-O7 -24°; C5-C6-O8-C9 29°; C6-O8-C9-O10 14° | 0.0
2: C1-C2-C4-C5 -169°; C2-C4-C5-C6 64°; C4-C5-C6-O7 24°; C5-C6-O8-C9 -40°; C6-O8-C9-O10 -11° | 2.8
3: C1-C2-C4-C5 -175°; C2-C4-C5-C6 61°; C4-C5-C6-O7 28°; C5-C6-O8-C9 168°; C6-O8-C9-O10 123° | 2.9
4: C1-C2-C4-C5 -162°; C2-C4-C5-C6 68°; C4-C5-C6-O7 12°; C5-C6-O8-C9 157°; C6-O8-C9-O10 -18° | 6.2
5: C1-C2-C4-C5 171°; C2-C4-C5-C6 -65°; C4-C5-C6-O7 -24°; C5-C6-O8-C9 33°; C6-O8-C9-O10 14° | 12.5